# Calculated bond dissociation enthalpy by substituent (isolated molecules, 298.15 K, from a machine-learned potential, ±0.03 eV)

substituent     molecule                        product                              bond dissociation enthalpy (eV)
methylsulfonyl  COP(=O)(OC)OCC(=O)OCS(C)(=O)=O  COP(=O)(OC)OC[C]=O + CS(=O)(=O)C[O]  4.428
chloro          COP(=O)(OC)OCC(=O)OCCl          COP(=O)(OC)OC[C]=O + [O]CCl          4.196
methylthio      COP(=O)(OC)OCC(=O)OCSC          COP(=O)(OC)OC[C]=O + CSC[O]          4.210
vinyl           C=CCOC(=O)COP(=O)(OC)OC         C=CC[O] + COP(=O)(OC)OC[C]=O         4.369
tert-butyl      COP(=O)(OC)OCC(=O)OCC(C)(C)C    COP(=O)(OC)OC[C]=O + CC(C)(C)C[O]    4.330
carbamoyl       COP(=O)(OC)OCC(=O)OCC(N)=O      COP(=O)(OC)OC[C]=O + NC(=O)C[O]      4.456
H               COC(=O)COP(=O)(OC)OC            C[O] + COP(=O)(OC)OC[C]=O            4.370
acetyl          COP(=O)(OC)OCC(=O)OCC(C)=O      COP(=O)(OC)OC[C]=O + CC(=O)C[O]      4.279